Bond lengths and angles (calculated, gas phase, atoms numbered as in the SMILES, hydrogens last)

O=C(NCOC(=O)n1cnnc1)c1ccccc1:

bond,length (Å)
O1=C2,1.215
C2-N3,1.378
N3-C4,1.413
C4-O5,1.457
O5-C6,1.326
C6=O7,1.202
C6-N8,1.396
N8:C9,1.376
C9:N10,1.296
N10:N11,1.397
N11:C12,1.296
C2-C13,1.491
C13:C14,1.395
C14:C15,1.390
C15:C16,1.390
C16:C17,1.392
C17:C18,1.387
C12:N8,1.378
C18:C13,1.394

angle,value (degrees)
O1-C2-N3,121.5
O1-C2-C13,122.5
N3-C2-C13,116.0
C2-N3-C4,119.9
N3-C4-O5,112.7
C4-O5-C6,113.6
O5-C6-O7,126.6
O5-C6-N8,110.4
O7-C6-N8,123.0
C6-N8-C9,126.1
C6-N8-C12,129.8
C9-N8-C12,104.2
N8-C9-N10,110.6
C9-N10-N11,107.4

C[S@@](=O)/C=C/C=C/C=C\C(C)(C)C:

bond,length (Å)
C1-S2,1.800
S2=O3,1.480
S2-C4,1.770
C4=C5,1.339
C5-C6,1.445
C6=C7,1.349
C7-C8,1.448
C8=C9,1.346
C9-C10,1.516
C10-C11,1.530
C10-C12,1.533
C10-C13,1.533

angle,value (degrees)
C1-S2-O3,106.8
C1-S2-C4,96.3
O3-S2-C4,107.4
S2-C4-C5,119.3
C4-C5-C6,124.1
C5-C6-C7,122.7
C6-C7-C8,122.7
C7-C8-C9,128.0
C8-C9-C10,129.2
C9-C10-C11,108.0
C9-C10-C12,111.2
C9-C10-C13,111.0
C11-C10-C12,108.1
C11-C10-C13,108.2

C[S@@](=O)/C=C/C=C\C=C\C(C)(C)C:

bond,length (Å)
C1-S2,1.800
S2=O3,1.481
S2-C4,1.771
C4=C5,1.339
C5-C6,1.448
C6=C7,1.351
C7-C8,1.450
C8=C9,1.342
C9-C10,1.504
C10-C11,1.532
C10-C12,1.532
C10-C13,1.524

angle,value (degrees)
C1-S2-O3,106.7
C1-S2-C4,96.2
O3-S2-C4,107.3
S2-C4-C5,119.1
C4-C5-C6,123.6
C5-C6-C7,124.9
C6-C7-C8,126.2
C7-C8-C9,122.2
C8-C9-C10,127.1
C9-C10-C11,108.2
C9-C10-C12,108.3
C9-C10-C13,112.5
C11-C10-C12,108.9
C11-C10-C13,109.4